## Conformers (calculated, gas phase, atoms numbered as in the SMILES, hydrogens last, ±0.1 kcal/mol)

### CN(C)[C@H]1O[C@H]1C=O

| conformer | shape | relative energy (kcal/mol) |
| --- | --- | --- |
| 1 | C1-N2-C4-O5 77°; O5-C6-C7-O8 -166° | 0.00 |
| 2 | C1-N2-C4-O5 -41°; O5-C6-C7-O8 -170° | 2.82 |

### C=Cc1cccc(S(C)(=O)=O)c1C(C)=O

| conformer | shape | relative energy (kcal/mol) |
| --- | --- | --- |
| 1 | C1-C2-C3-C4 -29°; C6-C7-S8-C9 -103°; C7-C12-C13-C14 102° | 0.00 |
| 2 | C1-C2-C3-C4 139°; C6-C7-S8-C9 -105°; C7-C12-C13-C14 104° | 0.50 |
| 3 | C1-C2-C3-C4 -31°; C6-C7-S8-C9 -103°; C7-C12-C13-C14 104° | 1.01 |

### CC(=O)CC(=O)OCF

| conformer | shape | relative energy (kcal/mol) |
| --- | --- | --- |
| 1 | C1-C2-C4-C5 -176°; C2-C4-C5-O6 -102°; C4-C5-O7-C8 -177°; C5-O7-C8-F9 -86° | 0.00 |
| 2 | C1-C2-C4-C5 38°; C2-C4-C5-O6 -105°; C4-C5-O7-C8 -173°; C5-O7-C8-F9 82° | 0.03 |
| 3 | C1-C2-C4-C5 -75°; C2-C4-C5-O6 13°; C4-C5-O7-C8 -176°; C5-O7-C8-F9 83° | 0.10 |
| 4 | C1-C2-C4-C5 71°; C2-C4-C5-O6 -3°; C4-C5-O7-C8 177°; C5-O7-C8-F9 -83° | 0.10 |
| 5 | C1-C2-C4-C5 -78°; C2-C4-C5-O6 52°; C4-C5-O7-C8 -178°; C5-O7-C8-F9 84° | 0.38 |

### Oc1nc(Cc2ccccc2)cs1

| conformer | shape | relative energy (kcal/mol) |
| --- | --- | --- |
| 1 | H14-O1-C2-N3 1°; N3-C4-C5-C6 -67°; C4-C5-C6-C7 82° | 0.00 |
| 2 | H14-O1-C2-N3 0°; N3-C4-C5-C6 -73°; C4-C5-C6-C7 71° | 0.07 |
| 3 | H14-O1-C2-N3 180°; N3-C4-C5-C6 75°; C4-C5-C6-C7 -64° | 3.72 |

### C1CC[C@]23NCS[C@H]2C[C@H]3C1

| conformer | shape | relative energy (kcal/mol) |
| --- | --- | --- |
| 1 | N5 on C4 axial; C8 on C4 equatorial; C9 on C10 equatorial | 0.00 |
| 2 | differs in other angles | 0.64 |
| 3 | differs in other angles | 3.77 |

### C1CC[C@]23NCS[C@@H]2C[C@H]3C1

| conformer | shape | relative energy (kcal/mol) |
| --- | --- | --- |
| 1 | differs in other angles | 0.00 |
| 2 | differs in other angles | 1.63 |